Heats of reaction, calculated (isolated molecules, 298.15 K, from a machine-learned potential, ±0.7 kcal/mol):

reaction                                               ΔH (kcal/mol)
C=Cc1cccc(Cl)c1OC + BrBr → COc1c(Cl)cccc1C(Br)CBr      -26.6
C=Cc1cccc(Cl)c1OC + ClCl → C=Cc1cc(Cl)cc(Cl)c1OC + Cl  -28.5
C=Cc1cccc(Cl)c1OC + [H][H] → CCc1cccc(Cl)c1OC          -28.8
C=Cc1cccc(Cl)c1OC + Br → COc1c(Cl)cccc1CCBr            -15.8